**Bonds broken and formed, computed (isolated molecules, 298.15 K, bond dissociation enthalpies in kJ/mol, machine-learned potential, ±1.9 kJ/mol)**

NCC(=O)CF + OO → NCC(=O)O + OCF; broken C-C in NCC(=O)CF 346.0, O-O in OO 209.5; formed C-O in NCC(=O)O 455.2, C-O in OCF 431.5; ΔH 555.5 - 886.7 = -331.2 kJ/mol